Heats of reaction, computed (gas phase, 298.15 K, machine-learned potential, ±4 kJ/mol)

reaction: type | heat of reaction (kJ/mol)
COCOC(=O)c1cccc(S)c1 + chlorine, ClCl ⇌ COCOC(=O)c1cc(S)cc(Cl)c1 + hydrogen chloride, Cl: chlorination of the aromatic ring | -118.3
COCOC(=O)c1cccc(S)c1 + nitric acid, O[N+](=O)[O-] ⇌ COCOC(=O)c1cccc(S)c1[N+](=O)[O-] + water, O: nitration of the aromatic ring with nitric acid | -96.2